## Computed reaction enthalpies from bond strengths (isolated molecules, 298.15 K, bond dissociation enthalpies in kJ/mol, ±2 kJ/mol)

NC1(S)CCCC1 + N -> NN + SC1CCCC1: ΔH 134.2 kJ/mol
  broken: N-C in NC1(S)CCCC1 339.3, N-H in N 448.6
  formed: N-N in NN 273.5, C-H in SC1CCCC1 380.2

C=CCCCCCC=C + O -> C=CCCCO + C=CCC: ΔH 48.1 kJ/mol
  broken: C-C in C=CCCCCCC=C 372.9, O-H in O 496.4
  formed: C-O in C=CCCCO 396.1, C-H in C=CCC 425.1